Computed proton affinities (isolated molecules, 298.15 K, from a machine-learned potential, ±0.5 kcal/mol)

**CCc1cc(S(C)(=O)=O)no1**

ion formed: atom, proton affinity (kcal/mol)
CCc1cc(S(C)(=O)=O)[nH+]o1: N, 201.8
CCc1cc(S(C)(=O)=[OH+])no1: O, 192.3

**CCc1cc(S)no1**

CCc1cc(S)[nH+]o1: N, 210.2
CCc1cc([SH2+])no1: S, 179.2

**CCc1cc([N+](=O)[O-])no1**

CCc1cc([N+](=O)[O-])[nH+]o1: N, 194.3

**CN(C)c1cc(-c2ccccc2)on1**

CN(C)c1cc(-c2ccccc2)o[nH+]1: N, 225.8
C[NH+](C)c1cc(-c2ccccc2)on1: N, 217.1

**CN(C)c1cc(Br)no1**

CN(C)c1cc(Br)[nH+]o1: N, 218.0
C[NH+](C)c1cc(Br)no1: N, 203.2

**CN(C)c1cc(C(F)(F)F)no1**

CN(C)c1cc(C(F)(F)F)[nH+]o1: N, 212.4
C[NH+](C)c1cc(C(F)(F)F)no1: N, 199.4

**CN(C)c1cc(C(F)(F)F)on1**

CN(C)c1cc(C(F)(F)F)o[nH+]1: N, 211.6
C[NH+](C)c1cc(C(F)(F)F)on1: N, 205.6

**CN(C)c1cc(C(N)=O)no1**

CN(C)c1cc(C(N)=O)[nH+]o1: N, 216.9
CN(C)c1cc(C(N)=[OH+])no1: O, 212.9
C[NH+](C)c1cc(C(N)=O)no1: N, 205.0